## Proton affinities, calculated (isolated molecules, 298.15 K, ±0.02 eV)

### C#CCNC(=O)C[N+](=O)[O-]

| ion formed | atom | proton affinity (eV) |
| --- | --- | --- |
| C#CCNC(=[OH+])C[N+](=O)[O-] | O | 8.741 |

### COc1cscc1F

| ion formed | atom | proton affinity (eV) |
| --- | --- | --- |
| C[OH+]c1cscc1F | O | 7.868 |

### N#Cc1cccc(C(=O)CF)c1

| ion formed | atom | proton affinity (eV) |
| --- | --- | --- |
| N#Cc1cccc(C(=[OH+])CF)c1 | O | 8.426 |
| [NH+]#Cc1cccc(C(=O)CF)c1 | N | 8.314 |